Conformers (computed, isolated molecules, atoms numbered as in the SMILES, hydrogens last, machine-learned potential, ±0.1 kcal/mol):

C=CC/C=C/c1cccc(C(C)C)c1

conformer  shape                                                                       relative energy (kcal/mol)
1          C1-C2-C3-C4 -118°; C2-C3-C4-C5 -118°; C4-C5-C6-C7 169°; C9-C10-C11-C12 59°  0.00
2          C1-C2-C3-C4 117°; C2-C3-C4-C5 117°; C4-C5-C6-C7 12°; C9-C10-C11-C12 -116°   0.01
3          C1-C2-C3-C4 116°; C2-C3-C4-C5 118°; C4-C5-C6-C7 -164°; C9-C10-C11-C12 124°  0.04
4          C1-C2-C3-C4 117°; C2-C3-C4-C5 117°; C4-C5-C6-C7 10°; C9-C10-C11-C12 61°     0.05
5          C1-C2-C3-C4 118°; C2-C3-C4-C5 118°; C4-C5-C6-C7 166°; C9-C10-C11-C12 112°   0.08

C=CC/C=C\c1cccc(C(C)C)c1

conformer  shape                                                                        relative energy (kcal/mol)
1          C1-C2-C3-C4 -9°; C2-C3-C4-C5 104°; C4-C5-C6-C7 142°; C9-C10-C11-C12 110°     0.00
2          C1-C2-C3-C4 10°; C2-C3-C4-C5 -104°; C4-C5-C6-C7 39°; C9-C10-C11-C12 -62°     0.64
3          C1-C2-C3-C4 -132°; C2-C3-C4-C5 106°; C4-C5-C6-C7 144°; C9-C10-C11-C12 134°   0.90
4          C1-C2-C3-C4 119°; C2-C3-C4-C5 110°; C4-C5-C6-C7 139°; C9-C10-C11-C12 112°    1.01
5          C1-C2-C3-C4 -131°; C2-C3-C4-C5 107°; C4-C5-C6-C7 -41°; C9-C10-C11-C12 -127°  1.46

C=CC/C=C/c1cccc(C(N)=O)c1

conformer  shape                                                                                              relative energy (kcal/mol)
1          C1-C2-C3-C4 117°; C2-C3-C4-C5 117°; C4-C5-C6-C7 13°; C9-C10-C11-N12 -20°; C10-C11-N12-H25 -22°     0.00
2          C1-C2-C3-C4 -116°; C2-C3-C4-C5 -116°; C4-C5-C6-C7 171°; C9-C10-C11-N12 18°; C10-C11-N12-H25 21°    0.02
3          C1-C2-C3-C4 -117°; C2-C3-C4-C5 -118°; C4-C5-C6-C7 5°; C9-C10-C11-N12 18°; C10-C11-N12-H25 21°      0.04
4          C1-C2-C3-C4 117°; C2-C3-C4-C5 118°; C4-C5-C6-C7 174°; C9-C10-C11-N12 18°; C10-C11-N12-H25 171°     0.04
5          C1-C2-C3-C4 -116°; C2-C3-C4-C5 -117°; C4-C5-C6-C7 164°; C9-C10-C11-N12 159°; C10-C11-N12-H25 -22°  0.10

C=CC/C=C\c1cccc(C(N)=O)c1

conformer  shape                                                                                             relative energy (kcal/mol)
1          C1-C2-C3-C4 -10°; C2-C3-C4-C5 104°; C4-C5-C6-C7 140°; C9-C10-C11-N12 -173°; C10-C11-N12-H25 12°   0.00
2          C1-C2-C3-C4 -124°; C2-C3-C4-C5 108°; C4-C5-C6-C7 142°; C9-C10-C11-N12 22°; C10-C11-N12-H25 21°    0.47
3          C1-C2-C3-C4 -131°; C2-C3-C4-C5 106°; C4-C5-C6-C7 142°; C9-C10-C11-N12 167°; C10-C11-N12-H25 -19°  0.54
4          C1-C2-C3-C4 -9°; C2-C3-C4-C5 105°; C4-C5-C6-C7 -38°; C9-C10-C11-N12 20°; C10-C11-N12-H25 172°     0.82
5          C1-C2-C3-C4 -10°; C2-C3-C4-C5 105°; C4-C5-C6-C7 -39°; C9-C10-C11-N12 162°; C10-C11-N12-H25 -22°   0.85